**Bond strengths of Oc1cc(Cl)no1, calculated (gas phase, 298.15 K, from a machine-learned potential, ±0.4 kcal/mol)**

{"bond": "C-H", "radicals_formed": "Oc1[c]c(Cl)no1 + [H]", "bond_dissociation_enthalpy_kcal_per_mol": 124.1}
{"bond": "C-O", "radicals_formed": "[OH] + Clc1c[c]on1", "bond_dissociation_enthalpy_kcal_per_mol": 119.2}
{"bond": "C-Cl", "radicals_formed": "Oc1c[c]no1 + [Cl]", "bond_dissociation_enthalpy_kcal_per_mol": 97.5}
{"bond": "O-H", "radicals_formed": "[O]c1cc(Cl)no1 + [H]", "bond_dissociation_enthalpy_kcal_per_mol": 79.2}